# Geometry and vibrations (computed, gas phase, Å, at the energy minimum)

## O=C[C@H]1C=C[C@@H](Cl)C=C1, C7H7ClO

Frequencies (harmonic, cm-1): 32, 64, 162, 207, 306, 316, 425, 477, 504, 576, 602, 673, 761, 828, 897, 923, 948, 995, 1000, 1003, 1051, 1065, 1126, 1189, 1217, 1235, 1244, 1358, 1380, 1402, 1418, 1440, 1679, 1718, 1779, 2935, 3070, 3092, 3173, 3174, 3194, 3196
Zero-point energy: 77.0 kcal/mol
Entropy at 298.15 K (vibrations below 60 cm^-1 counted as 60): 382.9 J/(mol K)
Rotational constants (GHz): 2.626, 0.828, 0.822

16
C7H7ClO
O 2.287 1.223 2.058
C 1.485 1.044 1.179
C 0.688 -0.246 0.994
C -0.766 0.091 1.119
C -1.602 0.118 0.081
C -1.181 -0.236 -1.302
Cl -1.284 1.253 -2.346
C 0.200 -0.786 -1.390
C 1.034 -0.811 -0.350
H 1.262 1.821 0.426
H 1.002 -0.920 1.792
H -1.124 0.357 2.106
H -2.638 0.399 0.217
H -1.898 -0.910 -1.765
H 0.507 -1.176 -2.351
H 2.028 -1.222 -0.469

## O=C[C@H]1C=C[C@H](Cl)C=C1, C7H7ClO

Frequencies (harmonic, cm-1): 40, 52, 144, 197, 331, 344, 401, 455, 489, 577, 625, 675, 762, 828, 896, 933, 945, 990, 1000, 1006, 1050, 1076, 1128, 1187, 1216, 1232, 1248, 1352, 1372, 1402, 1412, 1441, 1679, 1720, 1780, 2924, 3063, 3083, 3172, 3173, 3195, 3197
Zero-point energy: 76.9 kcal/mol
Entropy at 298.15 K (vibrations below 60 cm^-1 counted as 60): 383.9 J/(mol K)
Rotational constants (GHz): 4.303, 0.710, 0.646

16
C7H7ClO
O -1.268 -3.132 0.075
C -0.520 -2.191 0.018
C -0.962 -0.735 0.096
C -0.306 -0.107 1.287
C 0.631 0.837 1.201
C 1.093 1.404 -0.097
Cl 0.894 3.209 -0.043
C 0.352 0.881 -1.280
C -0.584 -0.063 -1.189
H 0.571 -2.327 -0.100
H -2.047 -0.750 0.217
H -0.603 -0.477 2.260
H 1.081 1.248 2.094
H 2.167 1.277 -0.220
H 0.594 1.325 -2.236
H -1.093 -0.399 -2.084